Reaction enthalpies from bond strengths (computed, isolated molecules, 298.15 K, bond dissociation enthalpies in kJ/mol, ±2 kJ/mol):

CC(O)CCC(N)=O + hydrogen bromide (Br) → NC(=O)CCC(O)Br + methane (C): ΔH -10.5 kJ/mol
  broken: C-C in CC(O)CCC(N)=O 353.7, Br-H in hydrogen bromide (Br) 364.7
  formed: C-Br in NC(=O)CCC(O)Br 290.9, C-H in methane (C) 438.0

CN(Cc1ccc(F)cc1)C(=O)Cc1ccco1 + chlorine (ClCl) → hydrogen chloride (Cl) + CN(Cc1ccc(F)cc1)C(=O)C(Cl)c1ccco1: ΔH -101.7 kJ/mol
  broken: H-C in CN(Cc1ccc(F)cc1)C(=O)Cc1ccco1 339.8, Cl-Cl in chlorine (ClCl) 242.0
  formed: H-Cl in hydrogen chloride (Cl) 431.1, C-Cl in CN(Cc1ccc(F)cc1)C(=O)C(Cl)c1ccco1 252.4